# Conformers, computed (isolated molecules, atoms numbered as in the SMILES, hydrogens last, ±0.4 kJ/mol)

## CN(C)CC(=O)OC(=O)[C@@H]1S[C@@H](O)C[C@@H](S)[C@H]1Cl

conformer  shape                                                                                                                                                                         energy above the lowest (kJ/mol)
1          C1-N2-C4-C5 71°; N2-C4-C5-O6 -143°; C4-C5-O7-C8 44°; C5-O7-C8-O9 20°; O7-C8-C10-S11 -149°; C8 on C10 axial; O13 on C12 equatorial; S16 on C15 equatorial; Cl18 on C17 axial   0.0
2          C1-N2-C4-C5 -66°; N2-C4-C5-O6 80°; C4-C5-O7-C8 167°; C5-O7-C8-O9 -59°; O7-C8-C10-S11 -65°; C8 on C10 axial; O13 on C12 equatorial; S16 on C15 equatorial; Cl18 on C17 axial   17.9
3          C1-N2-C4-C5 66°; N2-C4-C5-O6 2°; C4-C5-O7-C8 -166°; C5-O7-C8-O9 -138°; O7-C8-C10-S11 -133°; C8 on C10 equatorial; O13 on C12 axial; S16 on C15 axial; Cl18 on C17 equatorial  18.8
4          C1-N2-C4-C5 71°; N2-C4-C5-O6 3°; C4-C5-O7-C8 -140°; C5-O7-C8-O9 17°; O7-C8-C10-S11 -88°; C8 on C10 axial; O13 on C12 equatorial; S16 on C15 equatorial; Cl18 on C17 axial     20.4
5          C1-N2-C4-C5 -166°; N2-C4-C5-O6 -4°; C4-C5-O7-C8 157°; C5-O7-C8-O9 -28°; O7-C8-C10-S11 73°; C8 on C10 equatorial; O13 on C12 axial; S16 on C15 axial; Cl18 on C17 equatorial   23.6

## CN(C)CC(=O)OC(=O)[C@@H]1S[C@H](O)C[C@@H](S)[C@@H]1Cl

conformer  shape                                                                                                                                                                                                           energy above the lowest (kJ/mol)
1          C1-N2-C4-C5 174°; N2-C4-C5-O6 135°; C4-C5-O7-C8 -160°; C5-O7-C8-O9 27°; O7-C8-C10-S11 -121°; C8 on C10 axial; O13 on C12 axial; S16 on C15 equatorial; Cl18 on C17 equatorial; hydrogen bond O13-H···O9 1.86 Å  0.0
2          C1-N2-C4-C5 -78°; N2-C4-C5-O6 144°; C4-C5-O7-C8 -35°; C5-O7-C8-O9 -36°; O7-C8-C10-S11 -51°; C8 on C10 equatorial; O13 on C12 equatorial; S16 on C15 axial; Cl18 on C17 axial                                    1.5
3          C1-N2-C4-C5 163°; N2-C4-C5-O6 123°; C4-C5-O7-C8 -164°; C5-O7-C8-O9 41°; O7-C8-C10-S11 105°; C8 on C10 axial; O13 on C12 axial; S16 on C15 equatorial; Cl18 on C17 equatorial                                    5.4
4          C1-N2-C4-C5 64°; N2-C4-C5-O6 -127°; C4-C5-O7-C8 161°; C5-O7-C8-O9 -25°; O7-C8-C10-S11 -99°; C8 on C10 axial; O13 on C12 axial; S16 on C15 equatorial; Cl18 on C17 equatorial; hydrogen bond O13-H···O9 1.94 Å   7.3
5          C1-N2-C4-C5 -66°; N2-C4-C5-O6 65°; C4-C5-O7-C8 -156°; C5-O7-C8-O9 40°; O7-C8-C10-S11 104°; C8 on C10 axial; O13 on C12 axial; S16 on C15 equatorial; Cl18 on C17 equatorial                                     10.5